# Molecules in contact, calculated (gas phase, best geometry found, against the relaxed molecules far apart, ±0.1 kcal/mol)

pair: interaction energy (kcal/mol) | closest contact
CBr with OCCO: -4.2 | H···O 2.28 Å
CN(C)/C=C/F with C1CO1: -4.8 | H···O 2.44 Å